Conformers, computed (isolated molecules, atoms numbered as in the SMILES, hydrogens last, from a machine-learned potential, ±0.004 eV)

C/C=C/[C@H](C=O)c1ccc(C)cc1:

conformer	shape	ΔE (eV)
1	C2-C3-C4-C5 136°; C3-C4-C5-O6 -1°; C3-C4-C7-C8 -107°	0.000
2	C2-C3-C4-C5 -19°; C3-C4-C5-O6 116°; C3-C4-C7-C8 40°	0.011
3	C2-C3-C4-C5 -125°; C3-C4-C5-O6 -10°; C3-C4-C7-C8 -107°	0.013
4	C2-C3-C4-C5 -124°; C3-C4-C5-O6 -8°; C3-C4-C7-C8 70°	0.013
5	C2-C3-C4-C5 22°; C3-C4-C5-O6 -115°; C3-C4-C7-C8 -126°	0.058

COC[C@H]1C[C@@H]1c1ccc(C#N)cc1:

conformer	shape	ΔE (eV)
1	C1-O2-C3-C4 66°; O2-C3-C4-C5 -163°; C5-C6-C7-C8 147°	0.000
2	C1-O2-C3-C4 -178°; O2-C3-C4-C5 -150°; C5-C6-C7-C8 52°	0.016
3	C1-O2-C3-C4 -177°; O2-C3-C4-C5 -148°; C5-C6-C7-C8 -172°	0.022
4	C1-O2-C3-C4 -69°; O2-C3-C4-C5 93°; C5-C6-C7-C8 -35°	0.023
5	C1-O2-C3-C4 -180°; O2-C3-C4-C5 -36°; C5-C6-C7-C8 -129°	0.046

NC(=O)[C@H]1CC[C@H]1c1ccc(N)cc1:

conformer	shape	ΔE (eV)
1	H15-N1-C2-O3 -15°; N1-C2-C4-C5 171°; C6-C7-C8-C9 34°; C10-C11-N12-H25 -27°	0.000
2	H15-N1-C2-O3 -15°; N1-C2-C4-C5 169°; C6-C7-C8-C9 34°; C10-C11-N12-H25 156°	0.007
3	H15-N1-C2-O3 -15°; N1-C2-C4-C5 -170°; C6-C7-C8-C9 -135°; C10-C11-N12-H25 -28°	0.072
4	H15-N1-C2-O3 157°; N1-C2-C4-C5 -26°; C6-C7-C8-C9 -176°; C10-C11-N12-H25 26°	0.103